**Conformers of NCCSSC[C@@H]1CO1, computed (isolated molecules, atoms numbered as in the SMILES, hydrogens last, ±0.1 kcal/mol)**

conformer	shape	ΔE (kcal/mol)
1	H10-N1-C2-C3 -179°; N1-C2-C3-S4 62°; C2-C3-S4-S5 61°; C3-S4-S5-C6 87°; S4-S5-C6-C7 -86°	0.00
2	H10-N1-C2-C3 -61°; N1-C2-C3-S4 180°; C2-C3-S4-S5 -67°; C3-S4-S5-C6 -94°; S4-S5-C6-C7 70°	0.88
3	H10-N1-C2-C3 179°; N1-C2-C3-S4 64°; C2-C3-S4-S5 69°; C3-S4-S5-C6 86°; S4-S5-C6-C7 71°	1.01
4	H10-N1-C2-C3 169°; N1-C2-C3-S4 -179°; C2-C3-S4-S5 68°; C3-S4-S5-C6 87°; S4-S5-C6-C7 69°	1.16
5	H10-N1-C2-C3 -61°; N1-C2-C3-S4 -178°; C2-C3-S4-S5 -67°; C3-S4-S5-C6 96°; S4-S5-C6-C7 68°	1.18